Computed geometry and vibrations (isolated molecules, Å, at the energy minimum)

**CC(=O)CC[C@](O)(C#N)c1ccc([N+](=O)[O-])cc1, C12H12N2O4**

Frequencies (harmonic, cm-1): 20, 27, 45, 55, 57, 102, 110, 141, 152, 175, 207, 222, 259, 303, 316, 353, 408, 417, 433, 453, 476, 509, 530, 535, 587, 621, 637, 658, 699, 707, 732, 757, 778, 847, 854, 864, 879, 921, 940, 989, 996, 1005, 1019, 1035, 1074, 1115, 1125, 1134, 1150, 1199, 1207, 1232, 1250, 1301, 1326, 1347, 1373, 1387, 1395, 1422, 1437, 1453, 1471, 1472, 1485, 1487, 1534, 1587, 1650, 1657, 1762, 2278, 3032, 3048, 3054, 3075, 3108, 3120, 3171, 3186, 3225, 3237, 3238, 3560
Zero-point energy: 599.3 kJ/mol
Entropy at 298.15 K (vibrations below 60 cm^-1 counted as 60): 557.8 J/(mol K)
Rotational constants (GHz): 1.215, 0.175, 0.167

30
CC(=O)CC[C@](O)(C#N)c1ccc([N+](=O)[O-])cc1
C 0.1543 -4.3166 2.4795
C -0.2382 -3.1741 1.5881
O -1.1511 -3.2822 0.7909
C 0.5620 -1.9045 1.7416
C 0.0106 -0.6461 1.0778
C 0.0276 -0.5941 -0.4706
O -1.0331 -1.3034 -1.0447
C 1.3242 -1.1550 -0.9385
N 2.3442 -1.6152 -1.2316
C -0.0771 0.8602 -0.9112
C 1.0435 1.6903 -0.8925
C 0.9316 3.0311 -1.2272
C -0.3167 3.5205 -1.5793
N -0.4451 4.9403 -1.9330
O -1.5535 5.3471 -2.2476
O 0.5644 5.6277 -1.8877
C -1.4438 2.7173 -1.6144
C -1.3167 1.3752 -1.2777
H -0.3554 -5.2225 2.1692
H -0.1187 -4.0779 3.5082
H 1.2339 -4.4605 2.4563
H 1.5704 -2.1216 1.3750
H 0.6793 -1.7204 2.8121
H 0.5994 0.1966 1.4401
H -1.0251 -0.4687 1.3716
H -1.2038 -2.0822 -0.4856
H 2.0136 1.2884 -0.6312
H 1.7848 3.6902 -1.2251
H -2.3927 3.1405 -1.9028
H -2.1727 0.7199 -1.3098

**CC(=O)[C@H](C=O)/C=C/C(N)=O, C7H9NO3**

Frequencies (harmonic, cm-1): 26, 33, 56, 103, 112, 122, 150, 159, 203, 229, 324, 324, 446, 458, 481, 570, 584, 610, 686, 722, 852, 877, 934, 948, 987, 1009, 1039, 1068, 1088, 1101, 1186, 1238, 1280, 1325, 1353, 1396, 1399, 1403, 1471, 1483, 1629, 1688, 1762, 1765, 1785, 2980, 3042, 3103, 3113, 3168, 3179, 3182, 3613, 3754
Zero-point energy: 404.3 kJ/mol
Entropy at 298.15 K (vibrations below 60 cm^-1 counted as 60): 470.1 J/(mol K)
Rotational constants (GHz): 1.556, 0.617, 0.523

20
CC(=O)[C@H](C=O)/C=C/C(N)=O
C -1.0090 0.6829 -2.6397
C 0.0977 0.6389 -1.6278
O 1.1554 0.0839 -1.8314
C -0.1764 1.3252 -0.2961
C 1.0410 2.1463 0.1124
O 0.9828 3.3148 0.3902
C -0.4359 0.3117 0.7905
C 0.1939 -0.8582 0.9088
C -0.1226 -1.7473 2.0624
N 0.5976 -2.8991 2.0912
O -0.9563 -1.4740 2.9049
H -1.1944 1.7187 -2.9266
H -1.9288 0.3028 -2.1937
H -0.7412 0.0974 -3.5130
H -1.0216 2.0056 -0.3790
H 1.9836 1.5779 0.1444
H -1.1495 0.5830 1.5588
H 0.9284 -1.1783 0.1805
H 0.4521 -3.5345 2.8537
H 1.3033 -3.0978 1.4097

**CC(=O)[C@H](C=O)/C=C\C(N)=O, C7H9NO3**

Frequencies (harmonic, cm-1): 43, 54, 74, 94, 109, 130, 178, 207, 217, 248, 313, 384, 429, 483, 509, 576, 588, 677, 706, 724, 797, 828, 886, 935, 965, 1009, 1050, 1063, 1083, 1115, 1182, 1244, 1250, 1307, 1328, 1393, 1411, 1459, 1472, 1489, 1629, 1686, 1744, 1766, 1784, 3000, 3046, 3063, 3123, 3166, 3167, 3190, 3613, 3753
Zero-point energy: 405.1 kJ/mol
Entropy at 298.15 K (vibrations below 60 cm^-1 counted as 60): 461.5 J/(mol K)
Rotational constants (GHz): 2.049, 0.616, 0.562

20
CC(=O)[C@H](C=O)/C=C\C(N)=O
C -0.3924 2.4786 1.9210
C 0.2275 1.1165 1.8031
O 1.0133 0.6829 2.6137
C -0.1866 0.2980 0.5838
C -1.5967 -0.2602 0.7796
O -2.2626 -0.0731 1.7655
C 0.7439 -0.8477 0.3315
C 0.9377 -1.4801 -0.8317
C 0.2796 -1.1048 -2.1078
N 0.7816 -1.7319 -3.2031
O -0.6428 -0.3071 -2.1878
H -0.0647 3.0979 1.0848
H -0.0966 2.9384 2.8584
H -1.4767 2.3939 1.8684
H -0.2552 0.9317 -0.3035
H -1.9558 -0.8635 -0.0665
H 1.2885 -1.1817 1.2053
H 1.6447 -2.2999 -0.8616
H 1.5958 -2.3118 -3.1508
H 0.4175 -1.4761 -4.1023